## Reaction enthalpies from bond strengths (calculated, gas phase, 298.15 K, bond dissociation enthalpies in kJ/mol, machine-learned potential, ±2 kJ/mol)

COC(=O)CN=CCS + hydrogen chloride (Cl) -> COC(=O)CN=CC(S)Cl + hydrogen ([H][H]): ΔH 77 kJ/mol
  broken: C-H in COC(=O)CN=CCS 356, Cl-H in hydrogen chloride (Cl) 431
  formed: C-Cl in COC(=O)CN=CC(S)Cl 275, H-H in hydrogen ([H][H]) 435

CCC#CCNC(C)=O + bromine (BrBr) -> CC(=O)NCC#CBr + bromoethane (CCBr): ΔH 17 kJ/mol
  broken: C-C in CCC#CCNC(C)=O 522, Br-Br in bromine (BrBr) 192
  formed: C-Br in CC(=O)NCC#CBr 401, C-Br in bromoethane (CCBr) 296